Conformers, calculated (isolated molecules, atoms numbered as in the SMILES, hydrogens last, ±0.4 kJ/mol)

Nc1ccc(F)cc1OCc1cnsc1

conformer: shape, energy above the lowest (kJ/mol)
1: H16-N1-C2-C3 158°; C7-C8-O9-C10 6°; C8-O9-C10-C11 71°; O9-C10-C11-C12 -158°, 0.00
2: H16-N1-C2-C3 -160°; C7-C8-O9-C10 -5°; C8-O9-C10-C11 -178°; O9-C10-C11-C12 53°, 0.27
3: H16-N1-C2-C3 -31°; C7-C8-O9-C10 -1°; C8-O9-C10-C11 -179°; O9-C10-C11-C12 -87°, 0.53
4: H16-N1-C2-C3 32°; C7-C8-O9-C10 2°; C8-O9-C10-C11 -74°; O9-C10-C11-C12 160°, 1.49
5: H16-N1-C2-C3 -151°; C7-C8-O9-C10 -99°; C8-O9-C10-C11 69°; O9-C10-C11-C12 75°, 2.20

CS/C(N)=C/c1nnn(C(F)(F)F)n1

1: C1-S2-C3-N4 47°; S2-C3-N4-H18 170°; C3-C5-C6-N7 -3°; N8-N9-C10-F11 13°; hydrogen bond N4-H···N7 2.06 Å, 0.00
2: C1-S2-C3-N4 46°; S2-C3-N4-H18 30°; C3-C5-C6-N7 -5°; N8-N9-C10-F11 -130°; hydrogen bond N4-H···N7 2.05 Å, 0.04
3: C1-S2-C3-N4 -49°; S2-C3-N4-H18 -170°; C3-C5-C6-N7 -174°; N8-N9-C10-F11 -97°; hydrogen bond N4-H···N14 2.08 Å, 2.50
4: C1-S2-C3-N4 52°; S2-C3-N4-H18 170°; C3-C5-C6-N7 175°; N8-N9-C10-F11 128°; hydrogen bond N4-H···N14 2.08 Å, 2.58

C=C/C=C(/C1CC1)[S@@](C)=O

1: C1-C2-C3-C4 -176°; C3-C4-C5-C6 -76°; C3-C4-S8-C9 107°, 0.00
2: C1-C2-C3-C4 -175°; C3-C4-C5-C6 10°; C3-C4-S8-C9 92°, 3.59
3: C1-C2-C3-C4 -179°; C3-C4-C5-C6 110°; C3-C4-S8-C9 131°, 5.49
4: C1-C2-C3-C4 180°; C3-C4-C5-C6 -41°; C3-C4-S8-C9 -123°, 6.13